Bond lengths and angles, calculated (gas phase, atoms numbered as in the SMILES, hydrogens last)

**COS(=O)(=O)OCSC**

bond	length (Å)
C1-O2	1.444
O2-S3	1.568
S3=O4	1.413
S3=O5	1.413
S3-O6	1.574
O6-C7	1.455
C7-S8	1.772
S8-C9	1.801

angle	value (degrees)
C1-O2-S3	116.0
O2-S3-O4	105.2
O2-S3-O5	110.0
O2-S3-O6	101.8
O4-S3-O5	122.8
O4-S3-O6	109.8
O5-S3-O6	105.3
S3-O6-C7	115.7
O6-C7-S8	109.5
C7-S8-C9	99.1

**COS(=O)(=O)OC[N+](=O)[O-]**

bond	length (Å)
C1-O2	1.452
O2-S3	1.552
S3=O4	1.412
S3=O5	1.409
S3-O6	1.604
O6-C7	1.392
C7-N8	1.512
N8=O9	1.214
N8-O10	1.217

angle	value (degrees)
C1-O2-S3	116.8
O2-S3-O4	105.9
O2-S3-O5	110.9
O2-S3-O6	102.5
O4-S3-O5	123.4
O4-S3-O6	108.3
O5-S3-O6	103.8
S3-O6-C7	117.9
O6-C7-N8	111.7
C7-N8-O9	119.4
C7-N8-O10	113.7
O9-N8-O10	126.9

**COS(=O)(=O)OCc1ccc(F)cc1**

bond	length (Å)
C1-O2	1.443
O2-S3	1.567
S3=O4	1.413
S3=O5	1.414
S3-O6	1.571
O6-C7	1.460
C7-C8	1.496
C8:C9	1.395
C9:C10	1.389
C10:C11	1.384
C11-F12	1.341
C11:C13	1.383
C13:C14	1.390
C14:C8	1.393

angle	value (degrees)
C1-O2-S3	116.6
O2-S3-O4	110.0
O2-S3-O5	104.8
O2-S3-O6	103.0
O4-S3-O5	122.6
O4-S3-O6	104.8
O5-S3-O6	110.0
S3-O6-C7	118.2
O6-C7-C8	111.4
C7-C8-C9	119.9
C7-C8-C14	120.8
C9-C8-C14	119.3
C8-C9-C10	120.9
C9-C10-C11	118.2

**COS(=O)(=O)OCc1ccc(N)cc1**

bond	length (Å)
C1-O2	1.443
O2-S3	1.567
S3=O4	1.415
S3=O5	1.414
S3-O6	1.568
O6-C7	1.465
C7-C8	1.493
C8:C9	1.395
C9:C10	1.386
C10:C11	1.398
C11-N12	1.391
C11:C13	1.397
C13:C14	1.387
C14:C8	1.393

angle	value (degrees)
C1-O2-S3	116.5
O2-S3-O4	104.7
O2-S3-O5	110.0
O2-S3-O6	103.1
O4-S3-O5	122.4
O4-S3-O6	110.2
O5-S3-O6	104.9
S3-O6-C7	118.2
O6-C7-C8	111.5
C7-C8-C9	120.4
C7-C8-C14	121.1
C9-C8-C14	118.4
C8-C9-C10	121.1
C9-C10-C11	120.3

**COc1ccc(COS(=O)(=O)OC)cc1**

bond	length (Å)
C1-O2	1.416
O2-C3	1.356
C3:C4	1.392
C4:C5	1.394
C5:C6	1.388
C6-C7	1.493
C7-O8	1.463
O8-S9	1.569
S9=O10	1.414
S9=O11	1.415
S9-O12	1.567
O12-C13	1.442
C6:C14	1.399
C14:C15	1.382
C15:C3	1.398

angle	value (degrees)
C1-O2-C3	117.0
O2-C3-C4	124.4
O2-C3-C15	115.6
C4-C3-C15	119.9
C3-C4-C5	119.4
C4-C5-C6	121.3
C5-C6-C7	121.0
C5-C6-C14	118.6
C7-C6-C14	120.3
C6-C7-O8	111.7
C7-O8-S9	118.1
O8-S9-O10	104.9
O8-S9-O11	110.1
O8-S9-O12	103.1

**C#CCOS(C)(=O)=O**

bond	length (Å)
C1#C2	1.203
C2-C3	1.453
C3-O4	1.447
O4-S5	1.589
S5-C6	1.751
S5=O7	1.425
S5=O8	1.425

angle	value (degrees)
C1-C2-C3	178.6
C2-C3-O4	107.9
C3-O4-S5	113.8
O4-S5-C6	97.1
O4-S5-O7	109.0
O4-S5-O8	109.0
C6-S5-O7	110.2
C6-S5-O8	110.1
O7-S5-O8	119.2